## Conformers, computed (gas phase, atoms numbered as in the SMILES, hydrogens last, machine-learned potential, ±0.4 kJ/mol)

### C=C[C@@H](S/C=C\C=O)c1ccc([N+](=O)[O-])cc1

conformer: shape | energy above the lowest (kJ/mol)
1: C1-C2-C3-S4 115°; C2-C3-S4-C5 -60°; C3-S4-C5-C6 -166°; C5-C6-C7-O8 -178°; C2-C3-C9-C10 119° | 0.00
2: C1-C2-C3-S4 0°; C2-C3-S4-C5 71°; C3-S4-C5-C6 180°; C5-C6-C7-O8 180°; C2-C3-C9-C10 156° | 4.35
3: C1-C2-C3-S4 120°; C2-C3-S4-C5 73°; C3-S4-C5-C6 -162°; C5-C6-C7-O8 -178°; C2-C3-C9-C10 174° | 5.42

### COc1ccc([C@@H]2CC[C@H]2B(O)O)cc1

1: C1-O2-C3-C4 -179°; C5-C6-C7-C8 47°; C9-C10-B11-O12 -21°; C10-B11-O12-H27 179°; C10-B11-O13-H28 0° | 0.00
2: C1-O2-C3-C4 -1°; C5-C6-C7-C8 48°; C9-C10-B11-O12 93°; C10-B11-O12-H27 -177°; C10-B11-O13-H28 -3° | 12.83
3: C1-O2-C3-C4 -179°; C5-C6-C7-C8 139°; C9-C10-B11-O12 30°; C10-B11-O12-H27 177°; C10-B11-O13-H28 -177° | 16.36
4: C1-O2-C3-C4 179°; C5-C6-C7-C8 51°; C9-C10-B11-O12 82°; C10-B11-O12-H27 -177°; C10-B11-O13-H28 176° | 23.82

### C=CO[C@@H](C#N)/C=C\SC

1: C1-C2-O3-C4 -3°; C2-O3-C4-C5 72°; O3-C4-C7-C8 143°; C7-C8-S9-C10 -152° | 0.00
2: C1-C2-O3-C4 -1°; C2-O3-C4-C5 162°; O3-C4-C7-C8 135°; C7-C8-S9-C10 -154° | 0.38
3: C1-C2-O3-C4 169°; C2-O3-C4-C5 169°; O3-C4-C7-C8 122°; C7-C8-S9-C10 -157° | 8.18